# Conformers (calculated, gas phase, atoms numbered as in the SMILES, hydrogens last, ±0.004 eV)

## O=C(CCCO)Nc1ccncn1

conformer,shape,relative energy (eV)
1,O1-C2-C3-C4 92°; C2-C3-C4-C5 57°; C3-C4-C5-O6 50°; C4-C5-O6-H20 175°; O1-C2-N7-C8 -6°; hydrogen bond N7-H···O6 2.17 Å,0.000
2,O1-C2-C3-C4 -21°; C2-C3-C4-C5 -69°; C3-C4-C5-O6 -60°; C4-C5-O6-H20 179°; O1-C2-N7-C8 -3°,0.048
3,O1-C2-C3-C4 9°; C2-C3-C4-C5 -177°; C3-C4-C5-O6 -60°; C4-C5-O6-H20 -178°; O1-C2-N7-C8 2°,0.080
4,O1-C2-C3-C4 -51°; C2-C3-C4-C5 176°; C3-C4-C5-O6 60°; C4-C5-O6-H20 179°; O1-C2-N7-C8 -1°,0.086
5,O1-C2-C3-C4 -2°; C2-C3-C4-C5 -178°; C3-C4-C5-O6 60°; C4-C5-O6-H20 70°; O1-C2-N7-C8 -1°,0.091

## CP(C)[C@H]1CC[C@](C(=O)c2ccccc2)([C@H](O)c2ncn[nH]2)C1

conformer,shape,relative energy (eV)
1,C1-P2-C4-C5 71°; C6-C7-C8-O9 -119°; C7-C8-C10-C11 -180°; C6-C7-C16-O17 -49°; C7-C16-O17-H41 -120°; hydrogen bond O17-H···N19 1.99 Å; hydrogen bond N22-H···O9 2.04 Å,0.000
2,C1-P2-C4-C5 172°; C6-C7-C8-O9 -116°; C7-C8-C10-C11 -4°; C6-C7-C16-O17 -50°; C7-C16-O17-H41 -120°; hydrogen bond O17-H···N19 2.00 Å; hydrogen bond N22-H···O9 2.05 Å,0.000
3,C1-P2-C4-C5 74°; C6-C7-C8-O9 -178°; C7-C8-C10-C11 -48°; C6-C7-C16-O17 -161°; C7-C16-O17-H41 -41°; hydrogen bond O17-H···O9 1.90 Å,0.033
4,C1-P2-C4-C5 174°; C6-C7-C8-O9 179°; C7-C8-C10-C11 -44°; C6-C7-C16-O17 -162°; C7-C16-O17-H41 -38°; hydrogen bond O17-H···O9 1.89 Å,0.035
5,C1-P2-C4-C5 -66°; C6-C7-C8-O9 -176°; C7-C8-C10-C11 134°; C6-C7-C16-O17 -161°; C7-C16-O17-H41 -43°; hydrogen bond O17-H···O9 1.91 Å,0.082

## CP(C)[C@H]1CC[C@](C(=O)c2ccccc2)([C@@H](O)c2ncn[nH]2)C1

conformer,shape,relative energy (eV)
1,C1-P2-C4-C5 170°; C6-C7-C8-O9 -124°; C7-C8-C10-C11 4°; C6-C7-C16-O17 -177°; C7-C16-O17-H41 -64°; hydrogen bond O17-H···O9 1.93 Å,0.000
2,C1-P2-C4-C5 172°; C6-C7-C8-O9 -130°; C7-C8-C10-C11 9°; C6-C7-C16-O17 -63°; C7-C16-O17-H41 118°; hydrogen bond O17-H···N19 2.02 Å; hydrogen bond N22-H···O9 2.07 Å,0.056
3,C1-P2-C4-C5 72°; C6-C7-C8-O9 -100°; C7-C8-C10-C11 152°; C6-C7-C16-O17 51°; C7-C16-O17-H41 57°; hydrogen bond O17-H···O9 1.98 Å,0.114
4,C1-P2-C4-C5 179°; C6-C7-C8-O9 153°; C7-C8-C10-C11 -36°; C6-C7-C16-O17 71°; C7-C16-O17-H41 178°; hydrogen bond N22-H···O9 1.91 Å,0.157
5,C1-P2-C4-C5 172°; C6-C7-C8-O9 160°; C7-C8-C10-C11 -43°; C6-C7-C16-O17 80°; C7-C16-O17-H41 -178°; hydrogen bond N22-H···O9 1.93 Å,0.188

## CP(C)[C@H]1CC[C@@](C(=O)c2ccccc2)([C@H](O)c2ncn[nH]2)C1

conformer,shape,relative energy (eV)
1,C1-P2-C4-C5 70°; C6-C7-C8-O9 127°; C7-C8-C10-C11 -12°; C6-C7-C16-O17 65°; C7-C16-O17-H41 -118°; hydrogen bond O17-H···N19 2.01 Å; hydrogen bond N22-H···O9 2.06 Å,0.000
2,C1-P2-C4-C5 74°; C6-C7-C8-O9 -153°; C7-C8-C10-C11 -158°; C6-C7-C16-O17 170°; C7-C16-O17-H41 34°; hydrogen bond O17-H···O9 2.06 Å,0.006
3,C1-P2-C4-C5 57°; C6-C7-C8-O9 129°; C7-C8-C10-C11 -15°; C6-C7-C16-O17 64°; C7-C16-O17-H41 -119°; hydrogen bond O17-H···N19 2.00 Å; hydrogen bond N22-H···O9 2.06 Å,0.007
4,C1-P2-C4-C5 -173°; C6-C7-C8-O9 -105°; C7-C8-C10-C11 -29°; C6-C7-C16-O17 -177°; C7-C16-O17-H41 77°,0.081
5,C1-P2-C4-C5 -45°; C6-C7-C8-O9 21°; C7-C8-C10-C11 170°; C6-C7-C16-O17 71°; C7-C16-O17-H41 -143°; hydrogen bond O17-H···N19 2.04 Å; hydrogen bond N22-H···O9 2.03 Å,0.085

## O=C(/C=C\CO)C(F)F

conformer,shape,relative energy (eV)
1,O1-C2-C3-C4 -15°; C3-C4-C5-O6 70°; C4-C5-O6-H14 -73°; O1-C2-C7-F8 122°; hydrogen bond O6-H···O1 2.02 Å,0.000
2,O1-C2-C3-C4 -1°; C3-C4-C5-O6 -180°; C4-C5-O6-H14 179°; O1-C2-C7-F8 -121°,0.007

## C[C@]1(CO)CC[C@H](SC2CCCC2)[C@H]1CCO

conformer,shape,relative energy (eV)
1,C1-C2-C3-O4 -68°; C2-C3-O4-H23 172°; C6-C7-S8-C9 89°; C7-S8-C9-C10 175°; C7-C14-C15-C16 -59°,0.000
2,C1-C2-C3-O4 -67°; C2-C3-O4-H23 73°; C6-C7-S8-C9 -63°; C7-S8-C9-C10 -104°; C7-C14-C15-C16 -76°,0.088
3,C1-C2-C3-O4 54°; C2-C3-O4-H23 90°; C6-C7-S8-C9 -78°; C7-S8-C9-C10 65°; C7-C14-C15-C16 23°; hydrogen bond O4-H···O17 1.84 Å,0.096
4,C1-C2-C3-O4 50°; C2-C3-O4-H23 -78°; C6-C7-S8-C9 -64°; C7-S8-C9-C10 152°; C7-C14-C15-C16 -167°; hydrogen bond O17-H···O4 1.93 Å,0.129
5,C1-C2-C3-O4 53°; C2-C3-O4-H23 -70°; C6-C7-S8-C9 72°; C7-S8-C9-C10 -175°; C7-C14-C15-C16 -168°,0.139